Computed geometry (gas phase, Å, at the energy minimum)

CO[C@@H]1CO[C@H]2c3cn[nH]c3C[C@@]12F, C9H11FN2O2:

Rotational constants (GHz): 1.457, 0.513, 0.439

25
CO[C@@H]1CO[C@H]2c3cn[nH]c3C[C@@]12F C9H11FN2O2
C -0.59 1.53 -1.03
H -1.71 3.32 -1.31
H -0.68 1.38 1.13
C 0.63 -0.47 3.14
H -0.53 -3.17 0.23
H -0.98 -0.96 1.16
O -0.20 -1.79 -1.24
C 0.04 1.35 0.30
H 1.19 -2.75 0.00
C 0.69 -0.04 0.14
N -1.63 2.09 -2.93
C 0.16 -2.36 0.01
H 0.82 2.08 0.51
H -0.42 -0.24 3.33
H 1.15 0.43 2.82
H 1.09 -0.85 4.04
C -1.02 0.92 -3.11
H -1.10 0.42 -4.06
C 0.08 -1.19 0.98
C -0.35 0.53 -1.93
O 0.74 -1.49 2.16
F 2.04 0.04 0.43
N -1.35 2.45 -1.66
H 1.46 -0.68 -1.79
C 0.48 -0.54 -1.32

CO[C@@H]1CO[C@H]2c3cn[nH]c3C[C@]12F, C9H11FN2O2:

Rotational constants (GHz): 1.421, 0.525, 0.452

25
CO[C@@H]1CO[C@H]2c3cn[nH]c3C[C@]12F C9H11FN2O2
H -3.06 -0.58 -1.12
C 1.15 3.03 -1.13
H 0.62 0.30 2.23
O -0.43 -2.30 -0.36
H 2.63 2.75 1.55
H 0.95 3.60 -2.02
N 2.05 2.58 0.75
N 2.02 3.50 -0.24
C -1.26 -1.22 -0.00
C -1.99 -0.71 -1.28
O -1.46 0.57 -1.64
H -1.81 -1.44 -2.07
H 1.54 -0.53 0.95
H 0.58 -3.88 0.39
C -0.48 0.04 0.36
C -0.06 -3.09 0.76
C 1.20 1.56 0.51
H 0.46 -0.13 -1.55
C -0.19 0.59 -1.03
H 0.48 -2.51 1.51
H -0.95 -3.53 1.22
C 0.81 0.25 1.16
C 0.59 1.81 -0.69
H -1.96 -1.51 0.78
F -1.44 0.86 0.96